# Reaction enthalpies from bond strengths (calculated, gas phase, 298.15 K, bond dissociation enthalpies in kcal/mol, machine-learned potential, ±0.5 kcal/mol)

NC=CC(F)C=O + CCl → C + NC=CC(F)(Cl)C=O
Broken: H-C in NC=CC(F)C=O 71.1, C-Cl in CCl 83.6
Formed: H-C in C 104.7, C-Cl in NC=CC(F)(Cl)C=O 55.3
ΔH = 154.7 - 160.0 = -5.3 kcal/mol

C=CCCC(=O)O + CCl → C=C(C)CCC(=O)O + Cl
Broken: C-H in C=CCCC(=O)O 108.1, C-Cl in CCl 83.6
Formed: C-C in C=C(C)CCC(=O)O 99.6, H-Cl in Cl 103.0
ΔH = 191.7 - 202.6 = -10.9 kcal/mol